**Electron affinities of radicals (calculated, isolated molecules, 298.15 K, ±0.02 eV)**

| radical | anion | electron affinity (eV) |
| --- | --- | --- |
| C[Si](C)(C)C[CH]C#N | C[Si](C)(C)C[CH-]C#N | 1.331 |
| CC#CC=CCO[O] | CC#CC=CCO[O-] | 1.444 |
| CCCC(=O)[C](C)C | CCCC(=O)[C-](C)C | 1.482 |
| CC[CH]C(=O)C(C)C | CC[CH-]C(=O)C(C)C | 1.771 |
| CCC(C)C[CH]C=O | CCC(C)C[CH-]C=O | 1.810 |
| [NH]C(=O)c1cc[nH]c1 | [NH-]C(=O)c1cc[nH]c1 | 2.659 |
| NC(=O)C1=C[N]C=C1 | NC(=O)c1cc[n-]c1 | 2.795 |
| CC#CC1=N[N]C=C1 | CC#Cc1cc[n-]n1 | 2.940 |
| [C]#CCC=CC=CC=C | [C-]#CCC=CC=CC=C | 3.085 |